Bonds broken and formed (computed, gas phase, 298.15 K, bond dissociation enthalpies in kJ/mol, from a machine-learned potential, ±2 kJ/mol)

O=NC(S)CCCO + N -> NCCCO + O=NCS: ΔH 42.7 kJ/mol
  broken: C-C in O=NC(S)CCCO 248.2, N-H in N 448.6
  formed: C-N in NCCCO 370.2, C-H in O=NCS 283.9

ON=CC1CNCN1 + O -> OC=NO + C1CNCN1: ΔH 23.2 kJ/mol
  broken: C-C in ON=CC1CNCN1 379.5, O-H in O 496.4
  formed: C-O in OC=NO 466.2, C-H in C1CNCN1 386.5